Computed conformers (isolated molecules, atoms numbered as in the SMILES, hydrogens last, machine-learned potential, ±0.004 eV)

C=C(CO/C=C/O)P(C)C

| conformer | shape | relative energy (eV) |
| --- | --- | --- |
| 1 | C1-C2-C3-O4 -7°; C2-C3-O4-C5 180°; C3-O4-C5-C6 -1°; C5-C6-O7-H17 0°; C1-C2-P8-C9 -145° | 0.000 |
| 2 | C1-C2-C3-O4 -10°; C2-C3-O4-C5 -82°; C3-O4-C5-C6 9°; C5-C6-O7-H17 3°; C1-C2-P8-C9 -144° | 0.009 |
| 3 | C1-C2-C3-O4 -102°; C2-C3-O4-C5 -176°; C3-O4-C5-C6 -1°; C5-C6-O7-H17 0°; C1-C2-P8-C9 -111° | 0.014 |
| 4 | C1-C2-C3-O4 -100°; C2-C3-O4-C5 -175°; C3-O4-C5-C6 0°; C5-C6-O7-H17 142°; C1-C2-P8-C9 -113° | 0.038 |

CCO[C@H]1C[C@](F)(C=O)N1

| conformer | shape | relative energy (eV) |
| --- | --- | --- |
| 1 | C1-C2-O3-C4 -180°; C2-O3-C4-C5 -171°; C5-C6-C8-O9 -89° | 0.000 |
| 2 | C1-C2-O3-C4 -164°; C2-O3-C4-C5 -49°; C5-C6-C8-O9 -86° | 0.018 |
| 3 | C1-C2-O3-C4 -180°; C2-O3-C4-C5 81°; C5-C6-C8-O9 -86° | 0.076 |
| 4 | C1-C2-O3-C4 84°; C2-O3-C4-C5 88°; C5-C6-C8-O9 -84° | 0.139 |